A relaxed molecule, computed positions (Å). Atoms in the order of the SMILES, hydrogens last

COC(=O)c1cccnc1B(O)O

atom	x (Å)	y (Å)	z (Å)
C1	0.582	2.762	1.700
O2	0.277	1.807	0.679
C3	-0.590	0.862	1.050
O4	-1.192	0.860	2.094
C5	-0.770	-0.161	-0.020
C6	-2.067	-0.438	-0.442
C7	-2.255	-1.341	-1.474
C8	-1.135	-1.938	-2.041
N9	0.106	-1.713	-1.614
C10	0.305	-0.841	-0.602
B11	1.820	-0.808	-0.140
O12	2.188	-0.246	1.041
O13	2.731	-1.429	-0.924
H14	1.284	3.454	1.250
H15	1.032	2.256	2.551
H16	-0.320	3.276	2.020
H17	-2.901	0.061	0.031
H18	-3.243	-1.577	-1.840
H19	-1.238	-2.632	-2.865
H20	3.124	-0.376	1.210
H21	2.264	-1.841	-1.663